Computed forces (eV/Å, ±0.009) and positions (Å), distorted molecules. Atoms in the order of the SMILES, hydrogens last

# C#CCC[C@](N)(C#N)c1ccncc1

Energy above the relaxed shape: 4.965 eV

Forces:
C1 -1.153 -0.825 1.742
C2 -3.290 -2.905 1.285
C3 4.107 5.678 1.171
C4 -1.885 -2.598 -3.834
C5 -0.534 -0.518 -1.140
N6 -1.177 -5.005 2.749
C7 5.891 3.396 5.495
N8 -5.056 -2.541 -5.580
C9 3.529 4.533 5.808
C10 1.629 -4.373 1.449
C11 3.564 3.760 4.925
N12 -5.390 0.695 -7.881
C13 6.703 -1.542 10.805
C14 -3.810 0.975 -3.910
H15 1.997 1.685 -1.775
H16 -1.677 -0.679 -0.661
H17 -0.214 -0.639 0.139
H18 1.515 -0.269 1.364
H19 0.223 -0.121 -0.490
H20 -1.196 1.808 -1.003
H21 1.960 1.967 -0.831
H22 -1.040 -1.783 -1.277
H23 -5.543 0.306 -8.344
H24 -0.126 -0.551 -1.094
H25 0.973 -0.456 0.892

Positions:
C1 -2.912 -1.998 2.550
C2 -2.005 -1.257 2.204
C3 -0.959 -0.621 1.595
C4 -0.131 -1.354 0.651
C5 1.012 -0.617 -0.061
N6 1.609 -1.440 -1.114
C7 1.918 -0.311 1.041
N8 2.711 0.053 1.942
C9 0.482 0.560 -0.866
C10 -0.274 0.515 -1.995
C11 -0.642 1.585 -2.570
N12 -0.327 2.809 -2.080
C13 0.272 3.051 -1.104
C14 0.880 1.833 -0.299
H15 -3.692 -2.626 3.154
H16 -0.161 -0.221 2.371
H17 -1.252 0.356 1.143
H18 -0.878 -1.608 -0.221
H19 0.200 -2.265 1.154
H20 1.953 -2.371 -0.657
H21 2.440 -1.180 -1.528
H22 -0.318 -0.457 -2.338
H23 -1.149 1.760 -3.307
H24 0.409 4.035 -0.582
H25 1.195 2.078 0.675

# C=C/C=C/C(=O)OC(F)(F)F

Energy above the relaxed shape: 5.238 eV

Forces:
C1 11.437 -16.900 1.368
C2 -7.674 14.098 0.400
C3 -0.258 2.227 -4.678
C4 -3.505 0.489 3.365
C5 2.353 5.527 2.034
O6 -0.282 -4.875 -3.765
O7 -1.835 -0.661 -0.978
C8 11.094 2.330 5.172
F9 -1.648 5.448 0.343
F10 -9.855 -7.993 -2.501
F11 1.285 1.076 -0.842
H12 -1.100 0.036 -0.769
H13 -1.490 2.168 3.043
H14 0.115 -1.189 -1.554
H15 0.187 -1.298 0.897
H16 1.177 -0.480 -1.536

Positions:
C1 1.836 -2.204 2.159
C2 1.307 -1.199 1.942
C3 0.645 -0.975 0.747
C4 0.194 0.227 0.344
C5 -0.652 0.405 -0.862
O6 -0.677 -0.087 -1.901
O7 -1.058 1.743 -0.862
C8 -1.848 2.133 -2.163
F9 -2.220 3.230 -1.739
F10 -2.714 1.445 -2.449
F11 -1.006 2.174 -3.156
H12 2.489 -2.411 3.049
H13 2.164 -3.010 1.182
H14 1.193 -0.399 2.775
H15 0.751 -1.536 -0.188
H16 -0.170 0.915 1.195

# CC(=O)CC[C@](O)(C#N)OC(F)(F)F

Energy above the relaxed shape: 0.336 eV

Forces:
C1 0.467 -2.401 -0.301
C2 -2.473 -1.383 0.462
O3 1.943 1.093 -0.094
C4 0.544 0.956 -0.077
C5 -1.174 -1.228 0.892
C6 -0.597 -0.527 -2.047
O7 -0.025 1.888 0.123
C8 0.473 -0.111 -0.092
N9 -0.154 -0.247 0.193
O10 -0.779 0.574 1.690
C11 -0.114 -1.572 -0.235
F12 0.699 0.045 -0.567
F13 -0.284 0.507 0.062
F14 0.012 0.572 0.197
H15 -0.247 0.296 -0.165
H16 0.419 0.803 -0.457
H17 -0.085 0.990 0.551
H18 -0.205 -0.154 -0.271
H19 0.043 -0.131 0.231
H20 0.388 0.061 0.306
H21 0.602 1.230 -0.742
H22 0.548 -1.262 0.340

Positions:
C1 2.809 -1.919 -0.885
C2 1.521 -1.419 -0.390
O3 0.484 -2.119 -0.404
C4 1.494 -0.041 0.175
C5 0.267 0.311 0.975
C6 -0.923 0.758 0.153
O7 -1.306 -0.149 -0.856
C8 -0.652 2.066 -0.533
N9 -0.302 3.040 -1.054
O10 -1.966 0.932 1.057
C11 -3.248 1.097 0.641
F12 -3.977 1.631 1.619
F13 -3.324 1.809 -0.463
F14 -3.792 -0.109 0.369
H15 3.524 -2.072 -0.063
H16 3.244 -1.271 -1.605
H17 2.688 -2.920 -1.383
H18 2.390 0.123 0.794
H19 1.606 0.652 -0.680
H20 0.428 1.125 1.665
H21 -0.111 -0.593 1.569
H22 -0.950 -0.995 -0.634

# N#CC[C@H](O)COS(=O)(=O)O

Energy above the relaxed shape: 0.379 eV

Forces:
N1 0.529 2.113 -1.181
C2 -0.856 -3.427 1.940
C3 1.413 1.193 0.505
C4 -1.268 -0.704 0.464
O5 0.474 -1.221 0.994
C6 0.359 -0.121 0.548
O7 -0.647 -0.272 -0.280
S8 -0.499 3.749 4.955
O9 2.382 -1.517 -1.988
O10 -0.507 -1.129 -2.274
O11 -0.775 -0.972 -1.197
H12 -0.546 0.422 -0.111
H13 -0.022 -0.117 -0.987
H14 0.239 0.938 -0.897
H15 -0.130 0.900 -1.006
H16 -0.091 0.095 -0.248
H17 0.154 0.062 0.098
H18 -0.206 0.009 0.664

Positions:
N1 -1.312 -2.093 -0.504
C2 -1.087 -1.095 -1.091
C3 -0.797 0.124 -1.747
C4 0.516 0.781 -1.165
O5 1.603 -0.060 -1.286
C6 0.290 1.357 0.216
O7 -0.467 0.506 1.094
S8 0.252 -0.542 2.019
O9 1.344 -1.052 1.340
O10 0.489 0.080 3.312
O11 -0.859 -1.550 2.221
H12 -1.622 0.795 -1.628
H13 -0.594 -0.072 -2.771
H14 0.715 1.626 -1.767
H15 1.651 -0.675 -0.502
H16 -0.293 2.270 0.200
H17 1.255 1.577 0.661
H18 -1.038 -1.957 1.321

# C=CCC(=O)/N=C/P(C)C

Energy above the relaxed shape: 0.279 eV

Forces:
C1 0.085 1.150 1.047
C2 -0.927 0.018 -0.269
C3 -1.649 -0.623 0.244
C4 -0.014 1.837 -0.174
O5 0.010 -1.704 0.053
N6 1.352 -0.238 1.629
C7 -1.110 -0.294 -1.244
P8 0.162 0.195 -0.189
C9 -1.024 -1.396 -0.345
C10 -1.089 -0.580 0.204
H11 -0.083 -0.492 -0.262
H12 0.232 -0.513 -0.685
H13 0.416 0.181 0.092
H14 0.735 0.703 -0.039
H15 1.202 -0.672 -0.079
H16 -0.258 0.533 -0.254
H17 0.907 1.200 -0.088
H18 0.003 0.336 0.532
H19 -0.054 -0.185 -0.057
H20 -0.062 -0.096 -0.201
H21 1.024 0.764 0.151
H22 0.140 -0.122 -0.067

Positions:
C1 1.140 -0.495 -4.491
C2 0.242 -0.783 -3.552
C3 -0.101 0.118 -2.408
C4 -0.147 -0.648 -1.093
O5 -0.135 -1.829 -0.986
N6 -0.287 0.232 0.018
C7 0.481 -0.045 1.046
P8 0.485 0.926 2.571
C9 -1.190 1.637 2.503
C10 0.266 -0.454 3.750
H11 1.714 0.434 -4.384
H12 1.294 -1.115 -5.331
H13 -0.405 -1.660 -3.653
H14 0.551 0.948 -2.283
H15 -1.142 0.583 -2.498
H16 1.149 -0.937 1.047
H17 -1.950 0.797 2.359
H18 -1.418 2.102 3.442
H19 -1.263 2.385 1.716
H20 0.211 -0.031 4.760
H21 -0.660 -1.082 3.563
H22 1.138 -1.098 3.729

# CC(C)COC(=O)OC[N+](=O)[O-]

Energy above the relaxed shape: 1.888 eV

Forces:
C1 0.012 -0.002 0.005
C2 -0.021 0.006 -0.024
C3 0.006 0.008 -0.025
C4 0.041 0.069 0.015
O5 -0.005 -0.089 -0.026
C6 0.024 0.151 0.086
O7 -0.014 -0.017 -0.040
O8 -0.029 -0.051 -0.195
C9 0.389 -0.445 -0.293
N10 2.012 -2.135 -3.182
O11 1.199 -1.676 0.210
O12 -3.604 4.227 3.444
H13 -0.007 -0.010 0.001
H14 0.002 0.008 0.001
H15 0.002 -0.003 -0.004
H16 -0.003 -0.006 0.013
H17 0.005 0.001 0.007
H18 0.000 0.002 0.006
H19 -0.004 -0.006 0.013
H20 -0.008 -0.005 -0.004
H21 -0.009 -0.013 0.012
H22 0.021 -0.008 -0.011
H23 -0.010 -0.008 -0.011

Positions:
C1 -2.072 1.633 0.254
C2 -0.893 1.589 1.217
C3 -0.452 2.992 1.612
C4 0.287 0.863 0.611
O5 -0.118 -0.495 0.337
C6 0.827 -1.249 -0.181
O7 1.961 -0.945 -0.423
O8 0.299 -2.483 -0.387
C9 1.154 -3.361 -1.028
N10 1.196 -3.093 -2.517
O11 0.583 -2.145 -2.957
O12 2.071 -4.128 -3.339
H13 -2.390 0.633 -0.031
H14 -1.800 2.175 -0.654
H15 -2.918 2.146 0.710
H16 -1.189 1.044 2.116
H17 0.374 2.971 2.322
H18 -1.277 3.536 2.067
H19 -0.129 3.554 0.733
H20 1.140 0.840 1.289
H21 0.602 1.326 -0.326
H22 0.761 -4.364 -0.919
H23 2.184 -3.280 -0.696